# Reaction thermochemistry (calculated, isolated molecules, 298.15 K, from a machine-learned potential, ±3 kJ/mol)

{"reaction": "C#CCCC(Cl)CF + ClCl → C#CC(Cl)CC(Cl)CF + Cl", "type": "chlorination of a saturated carbon", "reaction_enthalpy_kj_per_mol": -112.6, "delta_g_kj_per_mol": -108.7}
{"reaction": "C#CCCC(Cl)CF → C#CCC=CCF + Cl", "type": "loss of hydrogen chloride", "reaction_enthalpy_kj_per_mol": 65.9, "delta_g_kj_per_mol": 21.4}
{"reaction": "C#CCCC(Cl)CF + C → C#CCC + CC(Cl)CF", "type": "exchange of groups with methane", "reaction_enthalpy_kj_per_mol": 9.5, "delta_g_kj_per_mol": 1.5}
{"reaction": "C#CCCC(Cl)CF + C → C#CCCC + FCCCl", "type": "exchange of groups with methane", "reaction_enthalpy_kj_per_mol": 24.3, "delta_g_kj_per_mol": 15.3}
{"reaction": "C#CCCC(Cl)CF + ClCl → C#CCC(Cl)C(Cl)CF + Cl", "type": "chlorination of a saturated carbon", "reaction_enthalpy_kj_per_mol": -118.7, "delta_g_kj_per_mol": -113.8}
{"reaction": "C#CCCC(Cl)CF + [H][H] → C=CCCC(Cl)CF", "type": "hydrogenation of the C#C bond to C=C", "reaction_enthalpy_kj_per_mol": -170.7, "delta_g_kj_per_mol": -132.4}
{"reaction": "C#CCCC(Cl)CF → C#CCCC=CF + Cl", "type": "loss of hydrogen chloride", "reaction_enthalpy_kj_per_mol": 61.7, "delta_g_kj_per_mol": 17.2}
{"reaction": "C#CCCC(Cl)CF + O → C#CCCC(O)CF + Cl", "type": "exchange of chlorine for hydroxyl", "reaction_enthalpy_kj_per_mol": 12.8, "delta_g_kj_per_mol": 15.8}
{"reaction": "COCC(=O)C=C(O)S + C → C=C(O)S + COCC(C)=O", "type": "exchange of groups with methane", "reaction_enthalpy_kj_per_mol": 74.6, "delta_g_kj_per_mol": 61.1}
{"reaction": "COCC(=O)C=C(O)S + [H][H] → COCC(O)C=C(O)S", "type": "hydrogenation of the C=O bond", "reaction_enthalpy_kj_per_mol": -20.6, "delta_g_kj_per_mol": 16.0}
{"reaction": "COCC(=O)C=C(O)S + Cl → COCC(=O)C(Cl)C(O)S", "type": "addition of hydrogen chloride to the C=C bond", "reaction_enthalpy_kj_per_mol": 21.3, "delta_g_kj_per_mol": 66.1}
{"reaction": "COCC(=O)C=C(O)S + ClCl → O=C(C=C(O)S)COCCl + Cl", "type": "chlorination of a saturated carbon", "reaction_enthalpy_kj_per_mol": -131.8, "delta_g_kj_per_mol": -127.2}
{"reaction": "COCC(=O)C=C(O)S + O → COCC(=O)CC(O)(O)S", "type": "addition of water to the C=C bond", "reaction_enthalpy_kj_per_mol": -11.6, "delta_g_kj_per_mol": 37.3}
{"reaction": "COCC(=O)C=C(O)S + CN → CN=C(C=C(O)S)COC + O", "type": "imine formation with methylamine", "reaction_enthalpy_kj_per_mol": -0.2, "delta_g_kj_per_mol": 5.9}
{"reaction": "COCC(=O)C=C(O)S + CO → COCC(O)(C=C(O)S)OC", "type": "addition of methanol to the carbonyl group", "reaction_enthalpy_kj_per_mol": 9.8, "delta_g_kj_per_mol": 64.0}
{"reaction": "COCC(=O)C=C(O)S + Cl → COCC(=O)CC(O)(S)Cl", "type": "addition of hydrogen chloride to the C=C bond", "reaction_enthalpy_kj_per_mol": 4.0, "delta_g_kj_per_mol": 50.3}
{"reaction": "C=CS(=O)(=O)CCC=O + [H][H] → CCS(=O)(=O)CCC=O", "type": "hydrogenation of the C=C bond", "reaction_enthalpy_kj_per_mol": -142.2, "delta_g_kj_per_mol": -107.0}
{"reaction": "C=CS(=O)(=O)CCC=O + C=CC=C → O=CCCS(=O)(=O)C1CC=CCC1", "type": "Diels-Alder reaction with 1,3-butadiene", "reaction_enthalpy_kj_per_mol": -182.2, "delta_g_kj_per_mol": -120.4}
{"reaction": "C=CS(=O)(=O)CCC=O + C#N → C=CS(=O)(=O)CCC(O)C#N", "type": "addition of hydrogen cyanide to the carbonyl group", "reaction_enthalpy_kj_per_mol": -53.6, "delta_g_kj_per_mol": -2.8}
{"reaction": "C=CS(=O)(=O)CCC=O + Br → CC(Br)S(=O)(=O)CCC=O", "type": "addition of hydrogen bromide to the C=C bond", "reaction_enthalpy_kj_per_mol": -76.8, "delta_g_kj_per_mol": -28.3}
{"reaction": "C=CS(=O)(=O)CCC=O + Br → O=CCCS(=O)(=O)CCBr", "type": "addition of hydrogen bromide to the C=C bond", "reaction_enthalpy_kj_per_mol": -75.5, "delta_g_kj_per_mol": -32.4}
{"reaction": "C=CS(=O)(=O)CCC=O + O → O=CCCS(=O)(=O)CCO", "type": "addition of water to the C=C bond", "reaction_enthalpy_kj_per_mol": -58.1, "delta_g_kj_per_mol": -4.7}
{"reaction": "C=CS(=O)(=O)CCC=O + CN → C=CS(=O)(=O)CCC=NC + O", "type": "imine formation with methylamine", "reaction_enthalpy_kj_per_mol": -23.2, "delta_g_kj_per_mol": -17.2}
{"reaction": "C=CS(=O)(=O)CCC=O + Cl → O=CCCS(=O)(=O)CCCl", "type": "addition of hydrogen chloride to the C=C bond", "reaction_enthalpy_kj_per_mol": -67.2, "delta_g_kj_per_mol": -19.9}
{"reaction": "C#CC1OC1CCl + ClCl → C#CC1(Cl)OC1CCl + Cl", "type": "chlorination of a saturated carbon", "reaction_enthalpy_kj_per_mol": -114.5, "delta_g_kj_per_mol": -112.3}
{"reaction": "C#CC1OC1CCl + C → C#CC1OC1C + CCl", "type": "exchange of groups with methane", "reaction_enthalpy_kj_per_mol": 10.5, "delta_g_kj_per_mol": 5.4}
{"reaction": "C#CC1OC1CCl + O → C#CC(O)C(O)CCl", "type": "opening of the epoxide with water", "reaction_enthalpy_kj_per_mol": -96.9, "delta_g_kj_per_mol": -50.8}
{"reaction": "C#CC1OC1CCl + C → C#C + CC1OC1CCl", "type": "exchange of groups with methane", "reaction_enthalpy_kj_per_mol": 11.7, "delta_g_kj_per_mol": 11.1}
{"reaction": "C#CC1OC1CCl + [H][H] → C=CC1OC1CCl", "type": "hydrogenation of the C#C bond to C=C", "reaction_enthalpy_kj_per_mol": -181.7, "delta_g_kj_per_mol": -145.1}
{"reaction": "C#CC1OC1CCl + ClCl → C#CC1OC1C(Cl)Cl + Cl", "type": "chlorination of a saturated carbon", "reaction_enthalpy_kj_per_mol": -108.7, "delta_g_kj_per_mol": -105.9}
{"reaction": "C#CC1OC1CCl → C#CC1OC1=C + Cl", "type": "loss of hydrogen chloride", "reaction_enthalpy_kj_per_mol": 88.7, "delta_g_kj_per_mol": 44.4}
{"reaction": "C#CC1OC1CCl + O → C#CC1OC1CO + Cl", "type": "exchange of chlorine for hydroxyl", "reaction_enthalpy_kj_per_mol": 17.1, "delta_g_kj_per_mol": 20.6}
{"reaction": "Nc1ccc(Cl)s1 + O[N+](=O)[O-] → Nc1cc([N+](=O)[O-])c(Cl)s1 + O", "type": "nitration of the aromatic ring with nitric acid", "reaction_enthalpy_kj_per_mol": -106.9, "delta_g_kj_per_mol": -100.8}
{"reaction": "Nc1ccc(Cl)s1 + O[N+](=O)[O-] → Nc1sc(Cl)cc1[N+](=O)[O-] + O", "type": "nitration of the aromatic ring with nitric acid", "reaction_enthalpy_kj_per_mol": -141.9, "delta_g_kj_per_mol": -134.0}
{"reaction": "Nc1ccc(Cl)s1 + ClCl → Nc1cc(Cl)c(Cl)s1 + Cl", "type": "chlorination of the aromatic ring", "reaction_enthalpy_kj_per_mol": -114.1, "delta_g_kj_per_mol": -112.4}
{"reaction": "Nc1ccc(Cl)s1 + ClCl → Nc1sc(Cl)cc1Cl + Cl", "type": "chlorination of the aromatic ring", "reaction_enthalpy_kj_per_mol": -120.0, "delta_g_kj_per_mol": -117.9}
{"reaction": "CC(=O)CC(C)(C)C#N + ClCl → CC(=O)C(Cl)C(C)(C)C#N + Cl", "type": "chlorination of a saturated carbon", "reaction_enthalpy_kj_per_mol": -111.8, "delta_g_kj_per_mol": -108.6}
{"reaction": "CC(=O)CC(C)(C)C#N + C → CC(C)C#N + CCC(C)=O", "type": "exchange of groups with methane", "reaction_enthalpy_kj_per_mol": 11.5, "delta_g_kj_per_mol": -2.3}
{"reaction": "CC(=O)CC(C)(C)C#N + C → CC + CC(C)(C#N)CC=O", "type": "exchange of groups with methane", "reaction_enthalpy_kj_per_mol": 42.5, "delta_g_kj_per_mol": 39.6}
{"reaction": "CC(=O)CC(C)(C)C#N + O → CC(O)(O)CC(C)(C)C#N", "type": "hydration of the carbonyl group", "reaction_enthalpy_kj_per_mol": -23.8, "delta_g_kj_per_mol": 28.0}
{"reaction": "CC(=O)CC(C)(C)C#N + O → CC(=O)CC(C)(C)C(N)=O", "type": "addition of water to the C≡N bond", "reaction_enthalpy_kj_per_mol": -79.9, "delta_g_kj_per_mol": -31.9}
{"reaction": "CC(=O)CC(C)(C)C#N + C#N → CC(C)(C#N)CC(C)(O)C#N", "type": "addition of hydrogen cyanide to the carbonyl group", "reaction_enthalpy_kj_per_mol": -35.6, "delta_g_kj_per_mol": 14.0}
{"reaction": "CC(=O)CC(C)(C)C#N + ClCl → CC(=O)CC(C)(C#N)CCl + Cl", "type": "chlorination of a saturated carbon", "reaction_enthalpy_kj_per_mol": -115.4, "delta_g_kj_per_mol": -113.7}
{"reaction": "CC(=O)CC(C)(C)C#N + CN → CN=C(C)CC(C)(C)C#N + O", "type": "imine formation with methylamine", "reaction_enthalpy_kj_per_mol": -5.4, "delta_g_kj_per_mol": -0.6}
{"reaction": "C=CCC(C)S(C)(=O)=O + [H][H] → CCCC(C)S(C)(=O)=O", "type": "hydrogenation of the C=C bond", "reaction_enthalpy_kj_per_mol": -124.8, "delta_g_kj_per_mol": -88.4}
{"reaction": "C=CCC(C)S(C)(=O)=O + ClCl → C=CCC(C)S(=O)(=O)CCl + Cl", "type": "chlorination of a saturated carbon", "reaction_enthalpy_kj_per_mol": -96.3, "delta_g_kj_per_mol": -93.2}
{"reaction": "C=CCC(C)S(C)(=O)=O + ClCl → C=CC(Cl)C(C)S(C)(=O)=O + Cl", "type": "chlorination of a saturated carbon", "reaction_enthalpy_kj_per_mol": -116.9, "delta_g_kj_per_mol": -111.3}
{"reaction": "C=CCC(C)S(C)(=O)=O + Cl → CC(CCCCl)S(C)(=O)=O", "type": "addition of hydrogen chloride to the C=C bond", "reaction_enthalpy_kj_per_mol": -61.6, "delta_g_kj_per_mol": -12.9}
{"reaction": "C=CCC(C)S(C)(=O)=O + C=CC=C → CC(CC1CC=CCC1)S(C)(=O)=O", "type": "Diels-Alder reaction with 1,3-butadiene", "reaction_enthalpy_kj_per_mol": -164.9, "delta_g_kj_per_mol": -100.7}
{"reaction": "C=CCC(C)S(C)(=O)=O + Cl → CC(Cl)CC(C)S(C)(=O)=O", "type": "addition of hydrogen chloride to the C=C bond", "reaction_enthalpy_kj_per_mol": -74.4, "delta_g_kj_per_mol": -27.4}
{"reaction": "C=CCC(C)S(C)(=O)=O + BrBr → CC(CC(Br)CBr)S(C)(=O)=O", "type": "addition of bromine to the C=C bond", "reaction_enthalpy_kj_per_mol": -123.2, "delta_g_kj_per_mol": -71.3}
{"reaction": "C=CCC(C)S(C)(=O)=O + O → CC(O)CC(C)S(C)(=O)=O", "type": "addition of water to the C=C bond", "reaction_enthalpy_kj_per_mol": -58.8, "delta_g_kj_per_mol": -6.0}
{"reaction": "CC(=O)OCC1CC1 + [H][H] → CCCCOC(C)=O", "type": "opening of the three-membered ring with hydrogen", "reaction_enthalpy_kj_per_mol": -151.4, "delta_g_kj_per_mol": -120.3}
{"reaction": "CC(=O)OCC1CC1 + C → CC1CC1 + COC(C)=O", "type": "exchange of groups with methane", "reaction_enthalpy_kj_per_mol": 23.0, "delta_g_kj_per_mol": 13.6}
{"reaction": "CC(=O)OCC1CC1 + ClCl → CC(=O)OCC1(Cl)CC1 + Cl", "type": "chlorination of a saturated carbon", "reaction_enthalpy_kj_per_mol": -122.6, "delta_g_kj_per_mol": -119.0}
{"reaction": "CC(=O)OCC1CC1 + [H][H] → CC(=O)OCC(C)C", "type": "opening of the three-membered ring with hydrogen", "reaction_enthalpy_kj_per_mol": -158.6, "delta_g_kj_per_mol": -126.1}
{"reaction": "CC(=O)OCC1CC1 + ClCl → O=C(CCl)OCC1CC1 + Cl", "type": "chlorination of a saturated carbon", "reaction_enthalpy_kj_per_mol": -96.6, "delta_g_kj_per_mol": -93.4}
{"reaction": "CC(=O)OCC1CC1 + O → CC(=O)O + OCC1CC1", "type": "hydrolysis of the C(=O)-O bond", "reaction_enthalpy_kj_per_mol": 16.6, "delta_g_kj_per_mol": 10.9}